Deprotonation enthalpies (calculated, isolated molecules, 298.15 K, ±0.02 eV)

Nc1nc(=O)[nH]cc1CF:

ion formed: atom, deprotonation enthalpy (eV)
- Nc1nc(=O)[n-]cc1CF: N, 14.711
- [NH-]c1nc(=O)[nH]cc1CF: N, 14.862

CSSCCC(=O)O:

- CSSCCC(=O)[O-]: O, 14.664
- CSSC[CH-]C(=O)O: C, 15.440

COC(=O)N1CCC(OC(C)=O)CC1=O:

- COC(=O)N1CCC(OC(C)=O)[CH-]C1=O: C, 15.329
- [CH2-]C(=O)OC1CCN(C(=O)OC)C(=O)C1: C, 15.704

CC(C)CN(N)c1nnnc(F)c1Cl:

- CC(C)CN([NH-])c1nnnc(F)c1Cl: N, 15.253

CC(N)(O)CF:

- CC(N)([O-])CF: O, 15.865
- CC([NH-])(O)CF: N, 16.397

C#CCNS(=O)(=O)c1cccc(CO)c1:

- C#CC[N-]S(=O)(=O)c1cccc(CO)c1: N, 14.617
- [C-]#CCNS(=O)(=O)c1cccc(CO)c1: C, 15.141
- C#CCNS(=O)(=O)c1cccc(C[O-])c1: O, 15.289

C#CC12CC(C(F)(F)F)C1CSCS2:

- [C-]#CC12CC(C(F)(F)F)C1CSCS2: C, 15.817

CS(=O)COP(=O)(O)O:

- CS(=O)COP(=O)([O-])O: O, 14.060
- CS(=O)[CH-]OP(=O)(O)O: C, 15.346

NCc1cocc1Br:

- [NH-]Cc1cocc1Br: N, 16.863

CC(=O)CC(O)C(O)Cl:

- CC(=O)[CH-]C(O)C(O)Cl: C, 14.772

NC(=O)CNc1cccc(-c2ccccc2)c1:

- [NH-]C(=O)CNc1cccc(-c2ccccc2)c1: N, 15.110
- NC(=O)C[N-]c1cccc(-c2ccccc2)c1: N, 15.261
- NC(=O)[CH-]Nc1cccc(-c2ccccc2)c1: C, 15.836

CC(=O)ONCC(C)(C)C:

- [CH2-]C(=O)ONCC(C)(C)C: C, 15.795
- CC(=O)O[N-]CC(C)(C)C: N, 16.011